Electron affinities of radicals, computed (gas phase, 298.15 K, ±0.6 kcal/mol)

radical: anion | electron affinity (kcal/mol)
[CH2]C(=O)Nc1c[nH]c2cc(C(C)(C)C)ccc12: [CH2-]C(=O)Nc1c[nH]c2cc(C(C)(C)C)ccc12 | 39.6
[CH2]C(=O)Nc1c[nH]c2cc(C(F)(F)F)ccc12: [CH2-]C(=O)Nc1c[nH]c2cc(C(F)(F)F)ccc12 | 45.5
CC(=O)[N]c1c[nH]c2cc(C(C)(C)C)ccc12: CC(=O)[N-]c1c[nH]c2cc(C(C)(C)C)ccc12 | 52.5
CC(=O)NC1=C[N]c2cc(C(C)(C)C)ccc21: CC(=O)Nc1c[n-]c2cc(C(C)(C)C)ccc12 | 58.6
CC(=O)[N]c1c[nH]c2cc(C(F)(F)F)ccc12: CC(=O)[N-]c1c[nH]c2cc(C(F)(F)F)ccc12 | 60.8
CC(=O)NC1=C[N]c2cc(C(F)(F)F)ccc21: CC(=O)Nc1c[n-]c2cc(C(F)(F)F)ccc12 | 68.6